Relaxed molecules, calculated positions (nm). Atoms in the order of the SMILES, hydrogens last

atom x y z
C1 -0.0733 0.3006 -0.0272
C2 0.0093 0.2797 -0.1294
C3 0.0711 0.1475 -0.1635
C4 0.0218 0.0950 -0.2970
N5 0.0972 -0.0243 -0.3332
O6 0.0395 0.0469 -0.0677
C7 0.1144 0.0498 0.0462
C8 0.0899 -0.0292 0.1509
C9 -0.0217 -0.1304 0.1644
C10 -0.0113 -0.1961 0.3019
C11 -0.1583 -0.0621 0.1521
C12 -0.0094 -0.2385 0.0565
H13 -0.1003 0.2206 0.0403
H14 -0.1151 0.3984 -0.0089
H15 0.0359 0.3614 -0.1957
H16 0.1801 0.1573 -0.1694
H17 0.0385 0.1717 -0.3726
H18 -0.0863 0.0794 -0.2884
H19 0.0807 -0.0963 -0.2641
H20 0.0653 -0.0607 -0.4219
H21 0.1970 0.1200 0.0457
H22 0.1588 -0.0186 0.2337
H23 0.0844 -0.2472 0.3134
H24 -0.0198 -0.1217 0.3813
H25 -0.0908 -0.2695 0.3154
H26 -0.1694 -0.0149 0.0547
H27 -0.1703 0.0141 0.2292
H28 -0.2382 -0.1355 0.1642
H29 -0.0880 -0.3133 0.0690
H30 0.0871 -0.2888 0.0632
H31 -0.0187 -0.1951 -0.0429

Bonds of each atom but hydrogen, with their lengths:
C1: C2 0.1331, H13 0.1081, H14 0.1079
C2: C1 0.1331, C3 0.1499, H15 0.1085
C3: C2 0.1499, C4 0.1517, O6 0.1425, H16 0.1096
C4: C3 0.1517, N5 0.1457, H17 0.1090, H18 0.1096
N5: C4 0.1457, H19 0.1011, H20 0.1010
O6: C3 0.1425, C7 0.1364
C7: O6 0.1364, C8 0.1334, H21 0.1084
C8: C7 0.1334, C9 0.1513, H22 0.1082
C9: C8 0.1513, C10 0.1527, C11 0.1532, C12 0.1532
C10: C9 0.1527, H23 0.1091, H24 0.1091, H25 0.1090
C11: C9 0.1532, H26 0.1088, H27 0.1091, H28 0.1092
C12: C9 0.1532, H29 0.1092, H30 0.1090, H31 0.1089

Double bonds: C1=C2, C7=C8

C3 [C@H]: H16, C4, O6 anticlockwise seen from C2
C7=C8 Z: O6 and C9 on the same side

SMILES: C=C[C@H](CN)O/C=C\C(C)(C)C

atom x y z
C1 -0.2729 0.0816 0.0719
O2 -0.1860 0.0077 -0.0147
C3 -0.0984 -0.0708 0.0492
O4 -0.0979 -0.0884 0.1682
C5 0.0008 -0.1338 -0.0477
N6 0.0870 -0.2316 0.0163
C7 0.0841 -0.0245 -0.1156
C8 0.1670 0.0535 -0.0180
C9 0.1873 0.1972 -0.0340
O10 0.0948 0.1475 0.0632
H11 -0.3330 0.0139 0.1321
H12 -0.3357 0.1409 0.0065
H13 -0.2137 0.1453 0.1372
H14 -0.0572 -0.1836 -0.1254
H15 0.1112 -0.1980 0.1088
H16 0.0351 -0.3169 0.0325
H17 0.0179 0.0440 -0.1686
H18 0.1499 -0.0730 -0.1877
H19 0.2421 -0.0021 0.0370
H20 0.2758 0.2440 0.0074
H21 0.1420 0.2474 -0.1185

Bonds of each atom but hydrogen, with their lengths:
C1: O2 0.1432, H11 0.1087, H12 0.1083, H13 0.1087
O2: C1 0.1432, C3 0.1339
C3: O2 0.1339, O4 0.1203, C5 0.1523
O4: C3 0.1203
C5: C3 0.1523, N6 0.1452, C7 0.1533, H14 0.1090
N6: C5 0.1452, H15 0.1013, H16 0.1012
C7: C5 0.1533, C8 0.1499, H17 0.1090, H18 0.1090
C8: C7 0.1499, C9 0.1460, O10 0.1437, H19 0.1084
C9: C8 0.1460, O10 0.1431, H20 0.1083, H21 0.1082
O10: C8 0.1437, C9 0.1431

Double bond: C3=O4

C5 [C@H]: H14, N6, C7 anticlockwise seen from C3

SMILES: COC(=O)[C@H](N)C[C@H]1CO1